Conformers of CC(C)(C)/C=N/OC(=O)CCc1ccccc1 (calculated, gas phase, atoms numbered as in the SMILES, hydrogens last, from a machine-learned potential, ±0.1 kcal/mol):

| conformer | shape | ΔE (kcal/mol) |
| --- | --- | --- |
| 1 | C1-C2-C5-N6 -120°; C5-N6-O7-C8 170°; N6-O7-C8-O9 -178°; O7-C8-C10-C11 -103°; C8-C10-C11-C12 65° | 0.00 |
| 2 | C1-C2-C5-N6 2°; C5-N6-O7-C8 -165°; N6-O7-C8-O9 4°; O7-C8-C10-C11 -138°; C8-C10-C11-C12 68° | 0.31 |
| 3 | C1-C2-C5-N6 1°; C5-N6-O7-C8 175°; N6-O7-C8-O9 -5°; O7-C8-C10-C11 155°; C8-C10-C11-C12 -73° | 0.34 |
| 4 | C1-C2-C5-N6 1°; C5-N6-O7-C8 -179°; N6-O7-C8-O9 -179°; O7-C8-C10-C11 179°; C8-C10-C11-C12 -180° | 0.63 |
| 5 | C1-C2-C5-N6 120°; C5-N6-O7-C8 -180°; N6-O7-C8-O9 0°; O7-C8-C10-C11 176°; C8-C10-C11-C12 -180° | 0.79 |